## Calculated reaction enthalpies from bond strengths (isolated molecules, 298.15 K, bond dissociation enthalpies in kcal/mol, machine-learned potential, ±0.6 kcal/mol)

CCc1ccc2cc(C(=O)O)oc2c1 + water, O -> ethanol, CCO + O=C(O)c1cc2ccccc2o1: ΔH 14.3 kcal/mol
  broken: C-C in CCc1ccc2cc(C(=O)O)oc2c1 102.7, O-H in water, O 118.6
  formed: C-O in ethanol, CCO 93.9, C-H in O=C(O)c1cc2ccccc2o1 113.1

CCc1ccc2cc(C(N)=O)oc2c1 + water, O -> NC(=O)c1cc2ccc(CCO)cc2o1 + hydrogen, [H][H]: ΔH 20.7 kcal/mol
  broken: C-H in CCc1ccc2cc(C(N)=O)oc2c1 101.7, O-H in water, O 118.6
  formed: C-O in NC(=O)c1cc2ccc(CCO)cc2o1 95.5, H-H in hydrogen, [H][H] 104.1

CCc1ccc2cc(CO)oc2c1 + ammonia, N -> ethylamine, CCN + OCc1cc2ccccc2o1: ΔH 11.4 kcal/mol
  broken: C-C in CCc1ccc2cc(CO)oc2c1 102.4, N-H in ammonia, N 107.2
  formed: C-N in ethylamine, CCN 85.1, C-H in OCc1cc2ccccc2o1 113.1

CCc1ccc2cc(Cl)oc2c1 + hydrogen chloride, Cl -> chloroethane, CCCl + Clc1cc2ccccc2o1: ΔH 7.7 kcal/mol
  broken: C-C in CCc1ccc2cc(Cl)oc2c1 102.6, Cl-H in hydrogen chloride, Cl 103.0
  formed: C-Cl in chloroethane, CCCl 84.7, C-H in Clc1cc2ccccc2o1 113.2